# Conformers, calculated (isolated molecules, atoms numbered as in the SMILES, hydrogens last, ±0.004 eV)

## C=CCO/C=C\C(N)=O

conformer: shape, relative energy (eV)
1: C1-C2-C3-O4 3°; C2-C3-O4-C5 79°; C3-O4-C5-C6 -170°; C5-C6-C7-N8 1°; C6-C7-N8-H17 -5°, 0.000
2: C1-C2-C3-O4 -124°; C2-C3-O4-C5 70°; C3-O4-C5-C6 -177°; C5-C6-C7-N8 -1°; C6-C7-N8-H17 -1°, 0.011
3: C1-C2-C3-O4 123°; C2-C3-O4-C5 -69°; C3-O4-C5-C6 -177°; C5-C6-C7-N8 -2°; C6-C7-N8-H17 176°, 0.013
4: C1-C2-C3-O4 -122°; C2-C3-O4-C5 -170°; C3-O4-C5-C6 -170°; C5-C6-C7-N8 -2°; C6-C7-N8-H17 6°, 0.031
5: C1-C2-C3-O4 7°; C2-C3-O4-C5 -168°; C3-O4-C5-C6 -165°; C5-C6-C7-N8 -1°; C6-C7-N8-H17 9°, 0.041

## CN[C@H](/C=C\c1cccc(NO)c1)SC1(/C(O)=N/O)CCCCC1

1: C1-N2-C3-C4 55°; N2-C3-C4-C5 109°; C4-C5-C6-C7 151°; C9-C10-N11-O12 169°; C10-N11-O12-H36 94°; S14 on C15 axial; C16 on C15 equatorial; hydrogen bond O12-H···N18 2.08 Å; hydrogen bond O17-H···O19 1.89 Å, 0.000
2: C1-N2-C3-C4 58°; N2-C3-C4-C5 97°; C4-C5-C6-C7 -35°; C9-C10-N11-O12 158°; C10-N11-O12-H36 122°; S14 on C15 equatorial; C16 on C15 axial; hydrogen bond N2-H···N18 2.24 Å; hydrogen bond O17-H···O19 1.93 Å, 0.146
3: C1-N2-C3-C4 -70°; N2-C3-C4-C5 118°; C4-C5-C6-C7 -47°; C9-C10-N11-O12 -29°; C10-N11-O12-H36 124°; S14 on C15 equatorial; C16 on C15 axial; hydrogen bond O17-H···O19 1.93 Å, 0.215
4: C1-N2-C3-C4 -72°; N2-C3-C4-C5 137°; C4-C5-C6-C7 -143°; C9-C10-N11-O12 29°; C10-N11-O12-H36 -123°; S14 on C15 axial; C16 on C15 equatorial; hydrogen bond O17-H···O19 1.94 Å, 0.238
5: C1-N2-C3-C4 -63°; N2-C3-C4-C5 -29°; C4-C5-C6-C7 -55°; C9-C10-N11-O12 28°; C10-N11-O12-H36 -123°; S14 on C15 axial; C16 on C15 equatorial; hydrogen bond O17-H···O19 1.92 Å, 0.277

## CN[C@H](/C=C\c1cccc(NO)c1)SC1(/C(O)=N\O)CCCCC1

1: C1-N2-C3-C4 -83°; N2-C3-C4-C5 121°; C4-C5-C6-C7 -130°; C9-C10-N11-O12 -124°; C10-N11-O12-H36 -107°; S14 on C15 equatorial; C16 on C15 axial; hydrogen bond O12-H···N18 1.86 Å, 0.000
2: C1-N2-C3-C4 -71°; N2-C3-C4-C5 139°; C4-C5-C6-C7 -58°; C9-C10-N11-O12 152°; C10-N11-O12-H36 123°; S14 on C15 equatorial; C16 on C15 axial, 0.456
3: C1-N2-C3-C4 -171°; N2-C3-C4-C5 -37°; C4-C5-C6-C7 126°; C9-C10-N11-O12 -29°; C10-N11-O12-H36 123°; S14 on C15 equatorial; C16 on C15 axial, 0.464
4: C1-N2-C3-C4 -172°; N2-C3-C4-C5 158°; C4-C5-C6-C7 123°; C9-C10-N11-O12 26°; C10-N11-O12-H36 -121°; S14 on C15 equatorial; C16 on C15 axial, 0.556
5: C1-N2-C3-C4 60°; N2-C3-C4-C5 47°; C4-C5-C6-C7 33°; C9-C10-N11-O12 -155°; C10-N11-O12-H36 -123°; S14 on C15 equatorial; C16 on C15 axial, 0.561

## COc1ccc(COC(=O)/C=C/CCl)cc1

1: C1-O2-C3-C4 -180°; C5-C6-C7-O8 -81°; C6-C7-O8-C9 -86°; C7-O8-C9-O10 -2°; O8-C9-C11-C12 178°, 0.000
2: C1-O2-C3-C4 1°; C5-C6-C7-O8 -86°; C6-C7-O8-C9 -86°; C7-O8-C9-O10 -2°; O8-C9-C11-C12 -180°, 0.003
3: C1-O2-C3-C4 180°; C5-C6-C7-O8 -84°; C6-C7-O8-C9 -86°; C7-O8-C9-O10 -2°; O8-C9-C11-C12 178°, 0.004
4: C1-O2-C3-C4 -179°; C5-C6-C7-O8 -87°; C6-C7-O8-C9 -87°; C7-O8-C9-O10 -2°; O8-C9-C11-C12 179°, 0.005
5: C1-O2-C3-C4 0°; C5-C6-C7-O8 -89°; C6-C7-O8-C9 -88°; C7-O8-C9-O10 -1°; O8-C9-C11-C12 177°, 0.010